Calculated deprotonation enthalpies (gas phase, 298.15 K, ±2 kJ/mol)

CC(=O)NN1CCC(c2ccccc2)C1:

{"ion_formed": "CC(=O)[N-]N1CCC(c2ccccc2)C1", "atom": "N", "deprotonation_enthalpy_kj_per_mol": 1464.3}
{"ion_formed": "[CH2-]C(=O)NN1CCC(c2ccccc2)C1", "atom": "C", "deprotonation_enthalpy_kj_per_mol": 1550.5}

CCC(=O)NCS(C)(=O)=O:

{"ion_formed": "CCC(=O)[N-]CS(C)(=O)=O", "atom": "N", "deprotonation_enthalpy_kj_per_mol": 1432.0}
{"ion_formed": "CCC(=O)N[CH-]S(C)(=O)=O", "atom": "C", "deprotonation_enthalpy_kj_per_mol": 1501.5}
{"ion_formed": "C[CH-]C(=O)NCS(C)(=O)=O", "atom": "C", "deprotonation_enthalpy_kj_per_mol": 1503.9}
{"ion_formed": "[CH2-]S(=O)(=O)CNC(=O)CC", "atom": "C", "deprotonation_enthalpy_kj_per_mol": 1506.1}

Nc1cncc(CO)c1:

{"ion_formed": "[NH-]c1cncc(CO)c1", "atom": "N", "deprotonation_enthalpy_kj_per_mol": 1496.5}
{"ion_formed": "Nc1cncc(C[O-])c1", "atom": "O", "deprotonation_enthalpy_kj_per_mol": 1529.8}